Calculated enthalpies of isomers (gas phase, 298.15 K, from a machine-learned potential, ±1.1 kJ/mol)

**C6H13ClOSi**

| isomer | relative enthalpy (kJ/mol) |
| --- | --- |
| C[Si](C)(C)O/C=C\CCl | 0.0 |
| C[Si](C)(C)O/C=C/CCl | 2.0 |

**C15H15NO**

| isomer | relative enthalpy (kJ/mol) |
| --- | --- |
| C=CC[C@@H](/C=C/c1ccc(C#N)cc1)OC=C | 0.0 |
| C=CC[C@@H](/C=C\c1ccc(C#N)cc1)OC=C | 4.5 |

**C6H11NO**

| isomer | relative enthalpy (kJ/mol) |
| --- | --- |
| C=CCNC(=O)CC | 0.0 |
| C=CCCC(=O)NC | 3.3 |
| CC(=O)NCC1CC1 | 20.6 |
| C=NC(=O)CC(C)C | 24.0 |